Calculated reaction enthalpies from bond strengths (gas phase, 298.15 K, bond dissociation enthalpies in kJ/mol, ±1.8 kJ/mol)

O=CC(=O)CO + methane, C → ethanol, CCO + glyoxal, O=CC=O
Broken: C-C in O=CC(=O)CO 336, C-H in methane, C 438
Formed: C-C in ethanol, CCO 364, C-H in glyoxal, O=CC=O 367
ΔH = 774 - 731 = 43 kJ/mol

CCNCC#N + water, O → CCNO + acetonitrile, CC#N
Broken: N-C in CCNCC#N 314, O-H in water, O 496
Formed: N-O in CCNO 264, C-H in acetonitrile, CC#N 403
ΔH = 810 - 667 = 143 kJ/mol